Calculated proton affinities of C#Cc1ncc(C(F)(F)F)cn1 (isolated molecules, 298.15 K, ±2 kJ/mol)

ion formed,atom,proton affinity (kJ/mol)
C#Cc1ncc(C(F)(F)F)c[nH+]1,N,861.1